## Calculated geometry (isolated molecules, Å, at the energy minimum)

18
C4H11ClN2
H 1.615 -2.034 -0.887
H -0.534 -1.189 -1.328
Cl 3.221 -1.419 0.701
H 2.293 -0.413 -1.205
C -0.418 -0.259 -0.766
H -2.031 -0.667 0.587
H -2.529 0.016 -0.954
H -1.557 2.114 -0.175
H 0.332 1.304 1.225
N 1.122 0.862 0.772
C 1.889 -1.080 -0.447
C -1.774 0.083 -0.163
H 1.858 0.737 1.456
H -0.124 0.517 -1.478
H 0.363 -1.125 1.031
H -2.674 1.596 0.882
C 0.709 -0.432 0.249
N -1.761 1.389 0.500

Structure: NCC[C@H](N)CCl

18
C7H8FNO
H 1.873 0.755 1.141
H -1.686 1.358 0.045
C 2.279 -0.251 -1.356
C -1.516 0.411 0.563
C 0.983 0.716 0.515
O -0.196 -0.550 -2.511
H 0.911 1.664 -0.021
C -0.248 0.543 1.379
H 1.243 -1.367 0.066
C -0.178 -0.579 -1.307
H -2.361 0.245 1.229
H -2.279 -0.769 -1.104
F -0.086 -0.623 2.133
H -1.336 -1.677 0.087
N 3.221 -0.071 -1.999
H -0.327 1.366 2.089
C -1.411 -0.730 -0.452
C 1.114 -0.439 -0.496

Structure: N#C[C@H]1C[C@H](F)CCC1=O

30
C12H15F2N
H -0.537 -1.263 -1.125
H -0.754 -1.627 1.303
H -1.044 1.864 0.993
H -3.231 2.991 1.059
C 2.029 -0.293 -1.130
F 3.987 0.853 0.623
C 2.941 0.168 1.164
H 3.340 -1.535 0.039
H 0.413 0.831 -2.011
H 2.187 0.900 1.448
C 0.710 0.468 -1.026
F 3.401 -0.406 2.310
C -0.400 -0.414 -0.447
C 2.468 -0.898 0.205
C 1.343 -1.736 0.815
H -2.777 -0.993 -1.698
C -4.022 0.596 -0.969
C 0.026 -0.971 0.915
H 1.194 -2.609 0.176
H 0.115 -0.147 1.628
C -1.866 1.464 0.416
C -1.711 0.320 -0.366
H 0.830 1.354 -0.397
H 2.811 0.354 -1.524
C -2.829 -0.112 -1.072
H 1.905 -1.113 -1.842
H -4.897 0.268 -1.515
N -4.175 1.690 -0.221
C -3.098 2.103 0.455
H 1.642 -2.108 1.794

Structure: FC(F)[C@@H]1CC[C@H](c2ccncc2)CC1

44
C14H22FN3O4
H -0.657 -2.226 1.150
H 1.261 -3.159 2.727
C -1.999 0.965 -1.988
H 2.145 -1.810 -2.011
H -0.346 3.308 -2.268
H 3.837 -1.875 -2.371
O 0.684 2.893 0.906
F 2.378 0.542 0.480
H 0.069 -0.456 3.506
C -0.347 -0.197 -0.563
C -3.471 0.798 -2.221
C -1.471 1.993 -1.058
H 1.412 -2.617 0.199
C -0.169 2.684 -1.386
H 3.266 -1.168 2.188
C 1.636 -0.555 0.893
C 2.258 -1.446 1.909
C 2.161 -1.885 0.468
H 1.222 4.145 -0.656
H -0.676 -2.042 3.660
H -4.001 1.146 -1.326
H -3.518 -1.197 -1.809
H 0.587 1.949 -1.674
H 1.857 -2.037 3.929
C -0.006 -1.443 3.043
C 0.360 3.586 -0.283
C -0.646 -1.264 1.680
H 1.462 2.351 0.741
H -1.353 0.676 -2.810
H -2.189 2.593 -0.511
H -2.237 -0.327 1.077
O -1.969 -0.807 1.871
H -4.736 -0.712 -2.770
H -0.405 4.312 -0.005
C 0.174 -0.245 0.860
C 1.370 -2.097 2.957
O 4.517 -1.782 0.037
N -3.751 -0.585 -2.582
C 3.388 -1.881 -0.396
H 0.000 0.727 1.326
N 3.087 -2.008 -1.716
H -3.770 1.437 -3.052
N -1.525 0.559 -0.671
O 0.110 -0.845 -1.480

Structure: NC[C@H]1[C@H](CCO)N1C(=O)[C@H]1[C@H](O)CC[C@H]2[C@H](C(N)=O)[C@]21F

31
C14H14N2O
C -3.183 1.491 -1.235
C 3.610 -0.902 1.204
C -0.105 -1.377 0.838
H -0.954 -3.618 -0.931
C -0.614 1.002 1.524
C -0.439 1.707 -0.890
C 3.135 -0.834 -1.017
C -2.612 1.223 0.002
H -4.253 1.406 -1.363
H -1.772 -0.780 1.974
H -2.824 2.073 -3.272
C -0.727 -0.488 1.877
C 2.276 -1.113 1.534
H -0.376 2.270 -2.960
C 1.783 -1.057 -0.796
H 0.436 1.296 1.515
H 4.359 -0.842 1.983
H -3.244 0.930 0.832
N 4.051 -0.758 -0.047
H -0.245 -0.661 2.841
C -1.233 1.328 0.191
N -0.891 -2.230 0.294
H 3.505 -0.712 -2.027
H 1.093 -1.110 -1.624
O -0.243 -3.039 -0.649
H 1.989 -1.214 2.571
C 1.331 -1.201 0.514
C -2.381 1.866 -2.308
H -1.100 1.578 2.313
H 0.632 1.792 -0.757
C -1.007 1.975 -2.133

Structure: O/N=C(/CCc1ccccc1)c1ccncc1

31
C14H14N2O
H -3.295 -0.211 2.777
C 1.753 -0.233 0.138
H 0.750 -2.488 2.450
H 2.044 2.891 -2.635
N 2.520 -1.452 2.560
H 4.224 -0.306 2.449
C -2.511 -0.784 -0.470
H -2.690 -1.501 -1.262
C -2.062 1.056 1.557
C -2.853 -0.061 1.802
H -1.625 0.033 -2.835
C -3.082 -0.980 0.782
C 0.948 -1.186 0.757
C -1.706 0.328 -0.724
C 2.959 0.089 0.765
C 1.355 0.420 -1.130
H 0.254 -1.263 -1.833
C 0.365 -0.206 -2.072
H -0.009 -1.472 0.346
H -3.705 -1.845 0.962
N 1.931 1.544 -1.365
C -1.495 1.248 0.301
H -0.872 2.115 0.118
C -1.015 0.480 -2.050
C 3.290 -0.540 1.955
H -1.884 1.776 2.343
H -0.886 1.533 -2.292
C 1.372 -1.753 1.954
O 1.527 2.084 -2.592
H 3.624 0.815 0.323
H 0.774 -0.131 -3.079

Structure: O/N=C(\CCc1ccccc1)c1ccncc1